**Calculated heats of reaction (gas phase, 298.15 K, ±0.6 kcal/mol)**

reaction: type | heat of reaction (kcal/mol) | ΔG (kcal/mol) | log10 K
c1cc2c([nH]1)CCCC2 + chlorine, ClCl ⇌ ClC1CCCc2[nH]ccc21 + hydrogen chloride, Cl: chlorination of a saturated carbon | -32.3 | -31.8 | 23.3
c1cc2c([nH]1)CCCC2 + nitric acid, O[N+](=O)[O-] ⇌ O=[N+]([O-])c1cc2c([nH]1)CCCC2 + water, O: nitration of the aromatic ring with nitric acid | -33.0 | -31.5 | 23.1
c1cc2c([nH]1)CCCC2 + chlorine, ClCl ⇌ ClC1CCCc2cc[nH]c21 + hydrogen chloride, Cl: chlorination of a saturated carbon | -32.1 | -31.6 | 23.1
c1cc2c([nH]1)CCCC2 + nitric acid, O[N+](=O)[O-] ⇌ O=[N+]([O-])c1c[nH]c2c1CCCC2 + water, O: nitration of the aromatic ring with nitric acid | -32.6 | -31.2 | 22.9
c1cc2c([nH]1)CCCN2 + chlorine, ClCl ⇌ Clc1cc2c([nH]1)CCCN2 + hydrogen chloride, Cl: chlorination of the aromatic ring | -27.5 | -27.2 | 20.0
c1cc2c([nH]1)CCCN2 + chlorine, ClCl ⇌ ClC1CNc2cc[nH]c2C1 + hydrogen chloride, Cl: chlorination of a saturated carbon | -31.2 | -30.7 | 22.5
c1cc2c([nH]1)CCCN2 + nitric acid, O[N+](=O)[O-] ⇌ O=[N+]([O-])c1cc2c([nH]1)CCCN2 + water, O: nitration of the aromatic ring with nitric acid | -33.3 | -31.8 | 23.3
c1cc2c([nH]1)CCCN2 + chlorine, ClCl ⇌ ClC1CCNc2cc[nH]c21 + hydrogen chloride, Cl: chlorination of a saturated carbon | -33.0 | -32.5 | 23.8
c1cc2c([nH]1)CCCO2 + chlorine, ClCl ⇌ Clc1cc2c([nH]1)CCCO2 + hydrogen chloride, Cl: chlorination of the aromatic ring | -27.3 | -27.0 | 19.8
c1cc2c([nH]1)CCCO2 + nitric acid, O[N+](=O)[O-] ⇌ O=[N+]([O-])c1cc2c([nH]1)CCCO2 + water, O: nitration of the aromatic ring with nitric acid | -32.5 | -31.0 | 22.7
c1cc2c([nH]1)CCCO2 + chlorine, ClCl ⇌ ClC1COc2cc[nH]c2C1 + hydrogen chloride, Cl: chlorination of a saturated carbon | -30.5 | -30.0 | 22.0
c1cc2c([nH]1)CCCO2 + chlorine, ClCl ⇌ ClC1CCc2[nH]ccc2O1 + hydrogen chloride, Cl: chlorination of a saturated carbon | -33.6 | -32.9 | 24.1
c1cc2c([nH]1)CCCS2 + chlorine, ClCl ⇌ ClC1CCSc2cc[nH]c21 + hydrogen chloride, Cl: chlorination of a saturated carbon | -32.0 | -31.4 | 23.0
c1cc2c([nH]1)CCCS2 + chlorine, ClCl ⇌ Clc1cc2c([nH]1)CCCS2 + hydrogen chloride, Cl: chlorination of the aromatic ring | -27.2 | -26.9 | 19.7
c1cc2c([nH]1)CCCS2 + nitric acid, O[N+](=O)[O-] ⇌ O=[N+]([O-])c1cc2c([nH]1)CCCS2 + water, O: nitration of the aromatic ring with nitric acid | -31.8 | -30.4 | 22.3
c1cc2c([nH]1)CCCS2 + nitric acid, O[N+](=O)[O-] ⇌ O=[N+]([O-])c1c[nH]c2c1SCCC2 + water, O: nitration of the aromatic ring with nitric acid | -31.1 | -29.5 | 21.6
c1cc2c([nH]1)CCN2 + nitric acid, O[N+](=O)[O-] ⇌ O=[N+]([O-])c1c[nH]c2c1NCC2 + water, O: nitration of the aromatic ring with nitric acid | -32.8 | -31.4 | 23.0
c1cc2c([nH]1)CCN2 + chlorine, ClCl ⇌ Clc1c[nH]c2c1NCC2 + hydrogen chloride, Cl: chlorination of the aromatic ring | -27.4 | -27.0 | 19.8
c1cc2c([nH]1)CCN2 + nitric acid, O[N+](=O)[O-] ⇌ O=[N+]([O-])c1cc2c([nH]1)CCN2 + water, O: nitration of the aromatic ring with nitric acid | -33.4 | -31.9 | 23.4